Enthalpies of isomers, computed (gas phase, 298.15 K):

C6H13N3O2 (±0.009 eV)

| isomer | enthalpy above the lowest of these (eV) |
| --- | --- |
| NC(=O)[C@@H]1CC[C@@]1(N)[C@@H](N)O | 0.000 |
| NC(=O)[C@@H]1CC[C@@]1(N)[C@H](N)O | 0.039 |
| NC(=O)[C@@H]1CC[C@]1(N)[C@@H](N)O | 0.102 |
| NC(=O)[C@@H]1CC[C@]1(N)[C@H](N)O | 0.129 |

C18H31NO2S (±0.04 eV)

| isomer | enthalpy above the lowest of these (eV) |
| --- | --- |
| NC(=O)[C@@H]1CC[C@@H]2CC[C@@H]([C@@H](O)C3CCCCCCC3)[C@@]21S | 0.000 |
| CN(CC=O)[C@@]1(CCC[C@@H]2CCCO2)CCS[C@H]2CCC[C@H]21 | 1.856 |

C10H8O5 (±0.03 eV)

| isomer | enthalpy above the lowest of these (eV) |
| --- | --- |
| O=C(O)CC(=O)c1cccc(C(=O)O)c1 | 0.000 |
| O=Cc1cccc(C(=O)OCC(=O)O)c1 | 0.614 |
| O=CCOC(=O)c1cccc(C(=O)O)c1 | 0.663 |
| COC(=O)C(=O)C(=O)Oc1ccccc1 | 1.826 |

C16H18O (±0.012 eV)

| isomer | enthalpy above the lowest of these (eV) |
| --- | --- |
| C=C(C)[C@H]1C=C[C@@H](c2ccc(OC)cc2)C=C1 | 0.000 |
| C=C(C)[C@H]1C=C[C@H](c2ccc(OC)cc2)C=C1 | 0.007 |

C5H7NO6S (±0.01 eV)

| isomer | enthalpy above the lowest of these (eV) |
| --- | --- |
| CS(=O)(=O)[C@@H]1C[C@@H]([N+](=O)[O-])OC1=O | 0.000 |
| CS(=O)(=O)[C@@H]1C[C@H]([N+](=O)[O-])OC1=O | 0.125 |

C12H20N6O2 (±0.013 eV)

| isomer | enthalpy above the lowest of these (eV) |
| --- | --- |
| CC(=O)N(c1nnc[nH]1)[C@@H](C)[C@@H]1CCCCN1/C=N/O | 0.000 |
| CC(=O)N(c1nnc[nH]1)[C@@H](C)[C@H]1CCCCN1/C=N/O | 0.027 |
| CC(=O)N(c1nnc[nH]1)[C@@H](C)[C@@H]1CCCCN1/C=N\O | 0.078 |
| CC(=O)N(c1nnc[nH]1)[C@@H](C)[C@H]1CCCCN1/C=N\O | 0.173 |

C5H10O2Si (±0.008 eV)

| isomer | enthalpy above the lowest of these (eV) |
| --- | --- |
| C=CO[C@@H]([SiH3])/C=C\O | 0.000 |
| C=CO[C@@H]([SiH3])/C=C/O | 0.116 |

C12H11NO4 (±0.012 eV)

| isomer | enthalpy above the lowest of these (eV) |
| --- | --- |
| C=C/C=C/C(=O)OCc1ccc([N+](=O)[O-])cc1 | 0.000 |
| C=C/C=C\C(=O)OCc1ccc([N+](=O)[O-])cc1 | 0.068 |